Computed reaction enthalpies from bond strengths (gas phase, 298.15 K, bond dissociation enthalpies in kcal/mol, ±0.5 kcal/mol)

C#Cc1cc(Br)ccn1 + ammonia, N → C#Cc1cc(N)ccn1 + hydrogen bromide, Br
Broken: C-Br in C#Cc1cc(Br)ccn1 81.1, N-H in ammonia, N 107.2
Formed: C-N in C#Cc1cc(N)ccn1 106.5, Br-H in hydrogen bromide, Br 87.2
ΔH = 188.3 - 193.7 = -5.4 kcal/mol